Tautomers (calculated, isolated molecules, 298.15 K, from a machine-learned potential, ±2 kJ/mol):

tautomer A: tautomer B, ΔH (A to B) (kJ/mol), ΔG (A to B) (kJ/mol), B at equilibrium (%)
- C=C(O)Oc1cc(N(C)C)cc(CN)n1: CC(=O)Oc1cc(N(C)C)cc(CN)n1, -85, -89, >99
- C#CCC=C(S)OCc1cccs1: C#CCCC(=S)OCc1cccs1, -64, -58, >99
- CN(CC(=O)O)C(O)=CC(=N)O: CN(CC(=O)O)C(=O)CC(N)=O, -90, -93, >99
- CN(CC(=O)O)C(=O)C=C(N)O: CN(CC(=O)O)C(=O)CC(N)=O, -30, -33, >99
- CN(C=C(O)O)C(=O)C=C(N)O: CN(CC(=O)O)C(=O)CC(N)=O, -113, -119, >99
- CN(CC(=O)O)C(O)=CC(N)=O: CN(CC(=O)O)C(=O)CC(N)=O, -30, -33, >99
- O=C(NCc1ccccc1)C(CS)=[N+]([O-])O: O=C(NCc1ccccc1)C(CS)[N+](=O)[O-], -27, -28, >99
- [O-][N+](O)=C(CS)C(O)=NCc1ccccc1: O=C(NCc1ccccc1)C(CS)[N+](=O)[O-], -77, -79, >99
- O=[N+]([O-])C(CS)C(O)=NCc1ccccc1: O=C(NCc1ccccc1)C(CS)[N+](=O)[O-], -59, -60, >99
- O=[N+]([O-])C(CS)=C(O)NCc1ccccc1: O=C(NCc1ccccc1)C(CS)[N+](=O)[O-], -34, -35, >99
- C=C(O)Oc1ccnc(C(=C)O)c1: CC(=O)Oc1ccnc(C(C)=O)c1, -139, -144, >99
- C=C(O)Oc1ccnc(C(C)=O)c1: CC(=O)Oc1ccnc(C(C)=O)c1, -103, -105, >99
- C=C(O)c1cc(OC(C)=O)ccn1: CC(=O)Oc1ccnc(C(C)=O)c1, -35, -38, >99
- C=CC1=CC=CC(=O)C1C(F)(F)F: C=Cc1cccc(O)c1C(F)(F)F, -65, -63, >99
- C=C(O)NC=C=CCc1cccs1: CC(=O)NC=C=CCc1cccs1, -105, -107, >99
- CC(O)=NC=C=CCc1cccs1: CC(=O)NC=C=CCc1cccs1, -42, -47, >99
- CC(C)(C)C1=Nc2cc(=C(N)O)ccc2=N1: CC(C)(C)c1nc2ccc(C(N)=O)cc2[nH]1, -144, -143, >99
- CC(C)(C)C1=NC2=CC(C(N)=O)C=CC2=N1: CC(C)(C)c1nc2ccc(C(N)=O)cc2[nH]1, -139, -137, >99
- CC(C)(C)c1nc2ccc(C(=N)O)cc2[nH]1: CC(C)(C)c1nc2ccc(C(N)=O)cc2[nH]1, -49, -49, >99
- CC(C)(C)c1nc2cc(C(N)=O)ccc2[nH]1: CC(C)(C)c1nc2ccc(C(N)=O)cc2[nH]1, -1, -1, 58